Geometry (computed, gas phase, Å, at the energy minimum):

19
C8H9NO
C 0.039 0.961 -0.200
H 1.211 -2.137 0.405
C -1.845 -1.085 1.631
O -0.172 3.310 -1.844
H -1.778 -2.040 1.110
H -0.568 1.768 0.188
H 2.241 -1.687 -1.799
C 0.220 -0.226 0.502
H 0.159 -1.131 2.426
C 0.665 1.120 -1.431
C 1.610 -0.943 -1.330
H -0.548 0.475 2.355
C -0.459 -0.470 1.818
C 1.027 -1.194 -0.093
H -2.325 -1.253 2.594
N 1.442 0.195 -2.004
H -2.481 -0.426 1.042
H 1.058 2.388 -3.161
C 0.504 2.377 -2.210
SMILES: CCc1ccnc(C=O)c1

22
C8H12N2
H 3.204 -0.007 0.474
C -0.522 1.223 -2.059
C 2.151 -0.137 0.257
H -1.816 2.261 -0.665
N 1.505 -1.029 1.008
H 0.171 1.479 -2.861
C -0.489 -2.242 1.626
C -1.113 2.500 -1.462
C 0.197 0.413 -1.018
H -0.654 -1.194 3.360
H -0.328 3.125 -1.038
H -1.561 -2.225 1.428
N -0.271 -2.082 3.059
C 1.551 0.599 -0.757
C -0.477 -0.517 -0.232
H 0.727 -2.022 3.221
H -0.125 -3.230 1.341
H -1.533 -0.702 -0.391
H -1.638 3.077 -2.221
C 0.203 -1.215 0.761
H -1.318 0.621 -2.498
H 2.135 1.305 -1.333
SMILES: CCc1ccnc(CN)c1